**Calculated bond strengths (isolated molecules, 298.15 K, from a machine-learned potential, ±0.5 kcal/mol)**

FC1CCC1F:

bond: radicals formed | bond dissociation enthalpy (kcal/mol)
C-H: F[C]1CCC1F + [H] (hydrogen atom) | 101.0
C-H: FC1[CH]CC1F + [H] (hydrogen atom) | 102.1
C-F: [F] (fluorine atom) + FC1[CH]CC1 | 116.3

CC(=O)NN1CCC(Cl)CC1:

N-N: CC([NH])=O + ClC1CC[N]CC1 | 72.0
C-N: C[C]=O (acetyl radical) + [NH]N1CCC(Cl)CC1 | 75.8
N-H: CC(=O)[N]N1CCC(Cl)CC1 + [H] (hydrogen atom) | 84.7
C-Cl: CC(=O)NN1CC[CH]CC1 + [Cl] (chlorine atom) | 85.3
C-C: [CH3] (methyl radical) + O=[C]NN1CCC(Cl)CC1 | 87.1
C-H: CC(=O)NN1[CH]CC(Cl)CC1 + [H] (hydrogen atom) | 93.7
C-H: CC(=O)NN1CC[C](Cl)CC1 + [H] (hydrogen atom) | 96.6
C-H: [CH2]C(=O)NN1CCC(Cl)CC1 + [H] (hydrogen atom) | 98.0
C-H: CC(=O)NN1C[CH]C(Cl)CC1 + [H] (hydrogen atom) | 101.8

C=Cc1cccc(CN)n1:

C-N: [CH2]c1cccc(C=C)n1 + [NH2] (amino radical) | 74.9
C-H: C=Cc1cccc([CH]N)n1 + [H] (hydrogen atom) | 80.6
C-C: C=Cc1ccc[c]n1 + [CH2]N | 91.5
N-H: C=Cc1cccc(C[NH])n1 + [H] (hydrogen atom) | 99.4
C-H: C=[C]c1cccc(CN)n1 + [H] (hydrogen atom) | 105.9
C-H: [CH]=Cc1cccc(CN)n1 + [H] (hydrogen atom) | 111.7
C-H: C=Cc1c[c]cc(CN)n1 + [H] (hydrogen atom) | 111.7
C-C: [CH]=C (vinyl radical) + NCc1ccc[c]n1 | 112.0
C-H: C=Cc1cc[c]c(CN)n1 + [H] (hydrogen atom) | 113.1
C-H: C=Cc1[c]ccc(CN)n1 + [H] (hydrogen atom) | 113.2

N=C[SiH3]:

C-Si: [CH]=N + [SiH3] | 78.6
N-H: [N]=C[SiH3] + [H] (hydrogen atom) | 82.9
C-H: N=[C][SiH3] + [H] (hydrogen atom) | 87.8
Si-H: N=C[SiH2] + [H] (hydrogen atom) | 89.8

C=CC1CCC(C(=O)O)C(N)C1:

C-H: C=C[C]1CCC(C(=O)O)C(N)C1 + [H] (hydrogen atom) | 84.0
C-N: C=CC1C[CH]C(C(=O)O)CC1 + [NH2] (amino radical) | 88.7
C-H: C=CC1CCC(C(=O)O)[C](N)C1 + [H] (hydrogen atom) | 92.2
C-H: C=CC1CC[C](C(=O)O)C(N)C1 + [H] (hydrogen atom) | 94.1
C-C: C=CC1CC[CH]C(N)C1 + O=[C]O | 94.2
C-H: C=CC1C[CH]C(C(=O)O)C(N)C1 + [H] (hydrogen atom) | 99.9
C-H: C=CC1[CH]CC(C(=O)O)C(N)C1 + [H] (hydrogen atom) | 100.0
C-C: [CH]=C (vinyl radical) + NC1C[CH]CCC1C(=O)O | 100.1
C-H: C=CC1[CH]C(N)C(C(=O)O)CC1 + [H] (hydrogen atom) | 100.4
N-H: C=CC1CCC(C(=O)O)C([NH])C1 + [H] (hydrogen atom) | 102.0
C-H: C=[C]C1CCC(C(=O)O)C(N)C1 + [H] (hydrogen atom) | 108.3
C-O: C=CC1CCC([C]=O)C(N)C1 + [OH] (hydroxyl radical) | 109.9
O-H: C=CC1CCC(C([O])=O)C(N)C1 + [H] (hydrogen atom) | 110.1
C-H: [CH]=CC1CCC(C(=O)O)C(N)C1 + [H] (hydrogen atom) | 111.3

CC(C)CCCCCF:

C-C: C[CH]C (isopropyl radical) + [CH2]CCCCF | 87.2
C-C: [CH3] (methyl radical) + C[CH]CCCCCF | 87.9
C-C: [CH2]C(C)C + [CH2]CCCF | 88.7
C-C: [CH2]CC(C)C + [CH2]CCF | 88.9
C-C: [CH2]CCC(C)C + [CH2]CF | 90.1
C-C: [CH2]CCCC(C)C + [CH2]F | 91.9
C-H: C[C](C)CCCCCF + [H] (hydrogen atom) | 97.0
C-H: CC(C)C[CH]CCCF + [H] (hydrogen atom) | 98.5
C-H: CC(C)[CH]CCCCF + [H] (hydrogen atom) | 99.3
C-H: CC(C)CCCC[CH]F + [H] (hydrogen atom) | 99.5
C-H: CC(C)CC[CH]CCF + [H] (hydrogen atom) | 99.6
C-H: CC(C)CCC[CH]CF + [H] (hydrogen atom) | 99.8
C-H: [CH2]C(C)CCCCCF + [H] (hydrogen atom) | 101.8
C-F: [CH2]CCCCC(C)C + [F] (fluorine atom) | 113.2

Nc1cccc(S(=O)(=O)NCCO)c1:

N-S: Nc1cccc([S](=O)=O)c1 + [NH]CCO | 74.5
C-C: [CH2]NS(=O)(=O)c1cccc(N)c1 + [CH2]O | 84.3
C-S: Nc1c[c]ccc1 + O=[S](=O)NCCO | 86.1
C-N: [NH]S(=O)(=O)c1cccc(N)c1 + [CH2]CO | 91.9
N-H: [NH]c1cccc(S(=O)(=O)NCCO)c1 + [H] (hydrogen atom) | 93.0
C-H: Nc1cccc(S(=O)(=O)NC[CH]O)c1 + [H] (hydrogen atom) | 93.6
C-H: Nc1cccc(S(=O)(=O)N[CH]CO)c1 + [H] (hydrogen atom) | 95.0
C-O: [CH2]CNS(=O)(=O)c1cccc(N)c1 + [OH] (hydroxyl radical) | 96.5
N-H: Nc1cccc(S(=O)(=O)[N]CCO)c1 + [H] (hydrogen atom) | 101.6
C-N: [NH2] (amino radical) + O=S(=O)(NCCO)c1c[c]ccc1 | 105.8
O-H: Nc1cccc(S(=O)(=O)NCC[O])c1 + [H] (hydrogen atom) | 106.4
C-H: Nc1c[c]cc(S(=O)(=O)NCCO)c1 + [H] (hydrogen atom) | 113.0
C-H: Nc1[c]ccc(S(=O)(=O)NCCO)c1 + [H] (hydrogen atom) | 113.6
C-H: Nc1[c]c(S(=O)(=O)NCCO)ccc1 + [H] (hydrogen atom) | 115.1
C-H: Nc1cc[c]c(S(=O)(=O)NCCO)c1 + [H] (hydrogen atom) | 115.7

CC(=O)C(=C=O)Cc1ccc(C)cc1:

C-H: CC(=O)C(=C=O)[CH]c1ccc(C)cc1 + [H] (hydrogen atom) | 83.4
C-C: CC(=O)[C]=C=O + [CH2]c1ccc(C)cc1 | 84.4
C-C: [CH3] (methyl radical) + Cc1ccc(CC([C]=O)=C=O)cc1 | 85.3
C-H: [CH2]c1ccc(CC(=C=O)C(C)=O)cc1 + [H] (hydrogen atom) | 89.5
C-C: C[C]=O (acetyl radical) + Cc1ccc(C[C]=C=O)cc1 | 91.7
C-C: [CH2]C(=C=O)C(C)=O + Cc1cc[c]cc1 | 95.3
C-H: [CH2]C(=O)C(=C=O)Cc1ccc(C)cc1 + [H] (hydrogen atom) | 97.3
C-C: CC(=O)C(=C=O)Cc1cc[c]cc1 + [CH3] (methyl radical) | 103.5
C-H: CC(=O)C(=C=O)Cc1[c]cc(C)cc1 + [H] (hydrogen atom) | 112.4
C-H: CC(=O)C(=C=O)Cc1c[c]c(C)cc1 + [H] (hydrogen atom) | 112.6